Conformers of Cc1ccc(C/C(O)=C/C(C)(C)C)cc1, calculated (gas phase, atoms numbered as in the SMILES, hydrogens last, machine-learned potential, ±0.4 kJ/mol)

conformer,shape,ΔE (kJ/mol)
1,C4-C5-C6-C7 69°; C5-C6-C7-O8 54°; C6-C7-O8-H23 -20°; C7-C9-C10-C11 180°,0.0
2,C4-C5-C6-C7 61°; C5-C6-C7-O8 54°; C6-C7-O8-H23 -19°; C7-C9-C10-C11 -180°,0.2
3,C4-C5-C6-C7 60°; C5-C6-C7-O8 53°; C6-C7-O8-H23 -18°; C7-C9-C10-C11 60°,0.3
4,C4-C5-C6-C7 88°; C5-C6-C7-O8 -177°; C6-C7-O8-H23 -179°; C7-C9-C10-C11 -179°,4.4
5,C4-C5-C6-C7 63°; C5-C6-C7-O8 66°; C6-C7-O8-H23 -177°; C7-C9-C10-C11 123°,7.0